**Proton affinities, computed (gas phase, 298.15 K, ±0.6 kcal/mol)**

CC(=O)C(O)(C#N)Cc1ccc(C)cc1:

ion formed: atom; proton affinity (kcal/mol)
CC(=[OH+])C(O)(C#N)Cc1ccc(C)cc1: O; 194.7
CC(=O)C([OH2+])(C#N)Cc1ccc(C)cc1: O; 190.3
CC(=O)C(O)(C#[NH+])Cc1ccc(C)cc1: N; 189.4

CS(=O)(=O)c1cc(O)cc(C2CC2)c1:

CS(=O)(=[OH+])c1cc(O)cc(C2CC2)c1: O; 200.6
CS(=O)(=O)c1cc([OH2+])cc(C2CC2)c1: O; 174.3